Computed bonds broken and formed (gas phase, 298.15 K, bond dissociation enthalpies in kJ/mol, machine-learned potential, ±2 kJ/mol):

COCC#CC[N+](=O)[O-] + methane (C) -> CC[N+](=O)[O-] + methoxymethylacetylene (C#CCOC)
Broken: C-C in COCC#CC[N+](=O)[O-] 505.8, C-H in methane (C) 438.0
Formed: C-C in CC[N+](=O)[O-] 381.0, C-H in methoxymethylacetylene (C#CCOC) 556.2
ΔH = 943.8 - 937.2 = 6.6 kJ/mol